# Conformers (calculated, gas phase, atoms numbered as in the SMILES, hydrogens last, ±0.1 kcal/mol)

## C=C(/C=C\Cc1ccccc1)CCl

| conformer | shape | energy above the lowest (kcal/mol) |
| --- | --- | --- |
| 1 | C1-C2-C3-C4 -49°; C3-C4-C5-C6 -125°; C4-C5-C6-C7 -108°; C1-C2-C12-Cl13 116° | 0.00 |
| 2 | C1-C2-C3-C4 -44°; C3-C4-C5-C6 -135°; C4-C5-C6-C7 -106°; C1-C2-C12-Cl13 -114° | 0.81 |
| 3 | C1-C2-C3-C4 46°; C3-C4-C5-C6 128°; C4-C5-C6-C7 -68°; C1-C2-C12-Cl13 112° | 0.82 |
| 4 | C1-C2-C3-C4 170°; C3-C4-C5-C6 -76°; C4-C5-C6-C7 163°; C1-C2-C12-Cl13 106° | 0.89 |
| 5 | C1-C2-C3-C4 -176°; C3-C4-C5-C6 -134°; C4-C5-C6-C7 -103°; C1-C2-C12-Cl13 -106° | 1.04 |

## O=C[C@H]1CC[C@H]2N[C@H]3CCC[C@H]3C[C@@H]2C1

| conformer | shape | energy above the lowest (kcal/mol) |
| --- | --- | --- |
| 1 | O1-C2-C3-C4 11°; C2 on C3 axial; N7 on C6 equatorial; C13 on C14 equatorial; C5 on C6 equatorial; C9 on C8 equatorial; C11 on C12 axial; C15 on C14 equatorial | 0.00 |
| 2 | O1-C2-C3-C4 122°; C2 on C3 axial; N7 on C6 equatorial; C13 on C14 equatorial; C5 on C6 equatorial; C9 on C8 equatorial; C11 on C12 axial; C15 on C14 equatorial | 2.29 |
| 3 | O1-C2-C3-C4 -120° | 5.99 |
| 4 | O1-C2-C3-C4 9° | 6.47 |
| 5 | O1-C2-C3-C4 121° | 7.68 |

## O=C[C@H]1CC[C@H]2N[C@H]3CCC[C@@H]3C[C@H]2C1

| conformer | shape | energy above the lowest (kcal/mol) |
| --- | --- | --- |
| 1 | O1-C2-C3-C4 1°; C2 on C3 equatorial; N7 on C6 axial; C13 on C14 equatorial; C5 on C6 equatorial; C9 on C8 equatorial; C11 on C12 equatorial; C15 on C14 axial | 0.00 |
| 2 | O1-C2-C3-C4 120°; C2 on C3 equatorial; N7 on C6 axial; C13 on C14 equatorial; C5 on C6 equatorial; C9 on C8 equatorial; C11 on C12 equatorial; C15 on C14 axial | 0.07 |
| 3 | O1-C2-C3-C4 -121°; C2 on C3 equatorial; N7 on C6 axial; C13 on C14 equatorial; C5 on C6 equatorial; C9 on C8 equatorial; C11 on C12 equatorial; C15 on C14 axial | 1.36 |
| 4 | O1-C2-C3-C4 -4°; C2 on C3 equatorial; N7 on C6 axial; C13 on C14 equatorial; C5 on C6 equatorial; C9 on C8 equatorial; C11 on C12 equatorial; C15 on C14 axial | 1.48 |

## O=C[C@H]1CC[C@H]2N[C@@H]3CCC[C@H]3C[C@@H]2C1

| conformer | shape | energy above the lowest (kcal/mol) |
| --- | --- | --- |
| 1 | O1-C2-C3-C4 9° | 0.00 |
| 2 | O1-C2-C3-C4 -133° | 0.07 |
| 3 | O1-C2-C3-C4 -125° | 5.11 |
| 4 | O1-C2-C3-C4 109° | 6.08 |
| 5 | O1-C2-C3-C4 118° | 6.59 |

## O=C[C@H]1CC[C@@H]2N[C@H]3CCC[C@@H]3C[C@H]2C1

| conformer | shape | energy above the lowest (kcal/mol) |
| --- | --- | --- |
| 1 | O1-C2-C3-C4 -1° | 0.00 |
| 2 | O1-C2-C3-C4 122° | 0.91 |
| 3 | O1-C2-C3-C4 -116° | 5.23 |
| 4 | O1-C2-C3-C4 2° | 5.63 |
| 5 | O1-C2-C3-C4 127° | 6.41 |

## CC(=O)N1C[C@H]2SCS[C@H]21

| conformer | shape | energy above the lowest (kcal/mol) |
| --- | --- | --- |
| 1 | C1-C2-N4-C5 164° | 0.00 |
| 2 | C1-C2-N4-C5 -29° | 0.95 |
| 3 | C1-C2-N4-C5 164° | 4.93 |
| 4 | C1-C2-N4-C5 -26° | 5.19 |